## Heats of reaction, calculated (gas phase, 298.15 K, machine-learned potential, ±2 kJ/mol)

reaction: type | heat of reaction (kJ/mol)
NC(=O)C(=O)C1CO1 + water (O) ⇌ NC(=O)C(O)(O)C1CO1: hydration of the carbonyl group | -43.7
NC(=O)C(=O)C1CO1 + hydrogen ([H][H]) ⇌ NC(=O)C(O)C1CO1: hydrogenation of the C=O bond | -94.7
NC(=O)C(=O)C1CO1 + methanol (CO) ⇌ COC(O)(C(N)=O)C1CO1: addition of methanol to the carbonyl group | -61.8
NC(=O)C(=O)C1CO1 + hydroxylamine (NO) ⇌ NC(=O)C(=NO)C1CO1 + water (O): oxime formation | -53.2
NC(=O)C(=O)C1CO1 + water (O) ⇌ ammonia (N) + O=C(O)C(=O)C1CO1: hydrolysis of the C(=O)-N bond | 22.8
NC(=O)C(=O)C1CO1 + methylamine (CN) ⇌ CN=C(C(N)=O)C1CO1 + water (O): imine formation with methylamine | -19.1
NC(=O)C(=O)C1CO1 + methane (C) ⇌ acetyloxirane (CC(=O)C1CO1) + formamide (NC=O): exchange of groups with methane | 14.4
NC(=O)C(=O)C1CO1 + chlorine (ClCl) ⇌ NC(=O)C(=O)C1OC1Cl + hydrogen chloride (Cl): chlorination of a saturated carbon | -123.3